Bond dissociation enthalpies (calculated, gas phase, 298.15 K, some bonds left out, machine-learned potential, ±0.5 kcal/mol)

**C=CCC(C)C(=O)O**

bond: radicals formed; bond dissociation enthalpy (kcal/mol)
C-H: [CH]=CCC(C)C(=O)O + [H]; 111.6
O-H: C=CCC(C)C([O])=O + [H]; 109.5
C-O: C=CCC(C)[C]=O + [OH]; 109.1
C-H: C=[C]CC(C)C(=O)O + [H]; 108.0
C-H: [CH2]C(CC=C)C(=O)O + [H]; 102.2
C-C: [CH]=C + [CH2]C(C)C(=O)O; 101.0
C-C: C=CC[CH]C + O=[C]O; 91.6
C-H: C=CC[C](C)C(=O)O + [H]; 90.4
C-H: C=C[CH]C(C)C(=O)O + [H]; 86.3
C-C: C=CC[CH]C(=O)O + [CH3]; 83.5
C-C: [CH2]C=C + C[CH]C(=O)O; 67.4

**C=C(C)CCCl**

C-H: [CH]=C(C)CCCl + [H]; 111.4
C-C: C=[C]CCCl + [CH3]; 99.5
C-C: C=[C]C + [CH2]CCl; 97.7
C-H: C=C(C)C[CH]Cl + [H]; 97.4
C-H: [CH2]C(=C)CCCl + [H]; 88.2
C-H: C=C(C)[CH]CCl + [H]; 86.2
C-Cl: [CH2]CC(=C)C + [Cl]; 84.7
C-C: [CH2]C(=C)C + [CH2]Cl; 75.1

**OB(O)C=CC=NBr**

B-O: [OH] + O[B]C=CC=NBr; 146.7
C-B: O[B]O + [CH]=CC=NBr; 116.7
O-H: [O]B(O)C=CC=NBr + [H]; 115.4
C-H: OB(O)[C]=CC=NBr + [H]; 105.6
C-H: OB(O)C=[C]C=NBr + [H]; 101.7
Br-N: [N]=CC=CB(O)O + [Br]; 45.3

**c1nncc2c1CCS2**

C-H: [c]1nncc2c1SCC2 + [H]; 109.1
C-H: [c]1nncc2c1CCS2 + [H]; 108.5
C-H: [CH]1Cc2cnncc2S1 + [H]; 91.3
C-H: [CH]1CSc2cnncc21 + [H]; 85.1

**CCc1cscc1OC**

C-H: CCc1cs[c]c1OC + [H]; 118.2
C-H: CCc1[c]scc1OC + [H]; 117.4
C-C: [CH2]C + COc1[c]csc1; 106.9
C-O: CCc1[c]csc1 + C[O]; 103.2
C-H: [CH2]Cc1cscc1OC + [H]; 101.8
C-H: [CH2]Oc1cscc1CC + [H]; 98.0
C-H: C[CH]c1cscc1OC + [H]; 87.3
C-C: [CH3] + [CH2]c1cscc1OC; 77.8
C-O: CCc1cscc1[O] + [CH3]; 60.0

**c1ccc2c(c1)CCC2**

C-H: [c]1ccc2c(c1)CCC2 + [H]; 112.6
C-H: [c]1cccc2c1CCC2 + [H]; 112.4
C-H: [CH]1Cc2ccccc2C1 + [H]; 97.1
C-H: [CH]1CCc2ccccc21 + [H]; 87.1

**CP(C)(=O)C=CC#N**

C-C: [CH]=CP(C)(C)=O + [C]#N; 130.0
C-H: CP(C)(=O)[C]=CC#N + [H]; 109.0
C-H: CP(C)(=O)C=[C]C#N + [H]; 105.8
C-H: [CH2]P(C)(=O)C=CC#N + [H]; 103.1
C-P: C[P](C)=O + [CH]=CC#N; 97.3
C-P: [CH3] + C[P](=O)C=CC#N; 85.3

**CC(=O)NC1NCCO1**

N-H: CC(=O)[N]C1NCCO1 + [H]; 107.8
C-H: [CH2]C(=O)NC1NCCO1 + [H]; 98.4
C-N: C[C]=O + [NH]C1NCCO1; 96.7
N-H: CC(=O)NC1[N]CCO1 + [H]; 96.3
C-H: CC(=O)NC1NC[CH]O1 + [H]; 96.0
C-N: CC([NH])=O + [CH]1NCCO1; 95.1
C-H: CC(=O)N[C]1NCCO1 + [H]; 93.3
C-H: CC(=O)NC1N[CH]CO1 + [H]; 92.8
C-C: [CH3] + O=[C]NC1NCCO1; 88.3